Enthalpies of homolysis (calculated, gas phase, 298.15 K, ±1.8 kJ/mol):

C=C(CO)C1CC1

bond	radicals formed	enthalpy of homolysis (kJ/mol)
C-H	[CH]=C(CO)C1CC1 + [H]	469
C-C	C=[C]CO + [CH]1CC1	456
C-H	C=C(CO)C1[CH]C1 + [H]	454
O-H	C=C(C[O])C1CC1 + [H]	440
C-H	C=C(CO)[C]1CC1 + [H]	403
C-C	C=[C]C1CC1 + [CH2]O	394
C-H	C=C([CH]O)C1CC1 + [H]	342
C-O	[CH2]C(=C)C1CC1 + [OH]	339

CCC(N)CSC

bond	radicals formed	enthalpy of homolysis (kJ/mol)
N-H	CCC([NH])CSC + [H]	424
C-H	[CH2]CC(N)CSC + [H]	423
C-H	C[CH]C(N)CSC + [H]	417
C-H	CCC(N)[CH]SC + [H]	393
C-H	[CH2]SCC(N)CC + [H]	391
C-H	CC[C](N)CSC + [H]	377
C-C	[CH3] + [CH2]C(N)CSC	376
C-N	CC[CH]CSC + [NH2]	359
C-C	[CH2]C + CSC[CH]N	337
C-C	CC[CH]N + [CH2]SC	321
C-S	[CH2]C(N)CC + C[S]	312
C-S	CCC(N)C[S] + [CH3]	307

CC(=C=O)C(C)(C)C

bond	radicals formed	enthalpy of homolysis (kJ/mol)
C-H	[CH2]C(C)(C)C(C)=C=O + [H]	427
C-H	[CH2]C(=C=O)C(C)(C)C + [H]	376
C-C	[CH3] + CC(C)(C)[C]=C=O	374
C-C	C[C]=C=O + C[C](C)C	361
C-C	C[C](C)C(C)=C=O + [CH3]	326